Calculated geometry (isolated molecules, Å, at the energy minimum):

32
C13H16FNO
H 1.377 1.062 -2.564
C -1.489 0.379 2.787
H 3.660 2.927 0.430
C -1.347 0.160 1.311
C 0.493 -0.637 -1.591
C 0.585 0.848 -1.848
H -0.352 1.204 -2.274
H -1.497 1.402 3.131
C 0.893 1.613 -0.582
H 2.265 -3.191 -0.188
H 2.424 -0.751 -0.663
H -1.464 -0.855 -2.438
H -2.983 -1.124 2.101
C 2.614 2.694 0.595
C 1.542 -1.305 -0.955
H 2.034 3.601 0.745
O 2.186 2.014 -0.583
N 0.143 1.863 0.405
H -1.587 1.106 -0.589
C 0.319 -3.348 -1.056
C -0.737 -2.724 -1.690
H -0.780 -0.708 0.999
H -1.863 2.152 0.799
H -3.466 0.603 1.793
H 2.490 2.056 1.468
C 1.463 -2.664 -0.682
C -0.639 -1.360 -1.953
H -1.613 -3.293 -1.963
C -1.220 1.359 0.410
H -1.016 -0.324 3.455
F 0.233 -4.662 -0.789
C -2.667 -0.100 1.979

Structure: CO/C(Cc1ccc(F)cc1)=N/CC1CC1

22
C8H12O2
O -1.168 -0.374 0.401
H -0.614 1.606 2.149
C -0.277 3.673 1.962
C -1.114 2.256 0.108
H 1.061 -3.684 0.538
H -0.301 4.546 1.323
H 0.044 3.813 2.983
H -0.232 -2.762 -2.796
C -0.638 2.475 1.505
C 1.094 -2.604 0.415
H 0.137 -4.139 -1.619
C 0.572 -2.197 -0.929
H 1.581 -0.305 -1.087
H 2.128 -2.274 0.539
C -0.371 0.074 -0.382
O -0.223 1.389 -0.625
C 0.138 -3.078 -1.830
H 0.504 -2.144 1.207
H 0.321 -0.542 -2.276
H -1.118 3.187 -0.451
H -2.109 1.812 0.100
C 0.585 -0.728 -1.235

Structure: C=CCOC(=O)CC(=C)C

42
C16H18F3O3PS
H 2.750 3.433 -4.338
H 4.090 -0.081 1.285
C 1.725 3.106 -4.502
H -1.841 -3.358 0.957
H 0.046 -2.080 1.479
C -0.482 -0.279 0.481
H -1.244 0.558 5.179
H 1.656 2.694 -5.508
H 0.758 0.783 3.592
F -1.615 -0.761 -4.758
C 1.124 -0.237 3.726
F -2.954 -1.570 -3.279
C 2.161 1.735 -2.432
H 1.079 3.982 -4.458
S -3.446 -1.686 1.548
C 3.419 0.165 0.500
C 1.316 2.086 -3.477
O -2.619 -1.589 2.997
C 1.786 0.786 -1.473
C 0.536 0.166 -1.570
P -0.230 -1.418 4.125
H -1.514 0.125 2.694
H 3.135 2.196 -2.347
H -2.013 -0.957 5.693
H 0.204 0.398 0.997
H -2.038 -2.157 -0.342
C -1.062 -0.480 5.463
H -0.441 -0.500 6.358
H 1.644 -0.551 2.821
C 0.064 1.474 -3.557
O -1.582 -0.032 -2.653
C -0.307 0.531 -2.617
C -0.843 -1.456 1.357
H -1.383 0.273 0.195
C -1.358 -0.962 2.729
C 2.667 0.442 -0.403
H 1.843 -0.245 4.545
O 0.159 -0.799 -0.689
C -1.967 -2.301 0.735
C -1.738 -1.095 -3.472
F -0.857 -2.060 -3.233
H -0.628 1.723 -4.350

Structure: C#Cc1cc(C)cc(OC(F)(F)F)c1OC[C@@H]1CSO[C@H]1P(C)C

29
C9H16NO2P
H -2.458 0.559 -0.071
C -1.869 -3.513 -0.753
C -2.205 -3.101 1.970
C -1.437 0.252 0.129
H 0.776 -0.222 -1.564
P -2.542 -2.231 0.383
C 1.443 3.493 -0.254
H -2.443 -2.444 2.804
C 2.542 0.890 -1.702
C 1.594 2.324 0.683
C -1.186 -1.052 0.369
N -0.550 1.297 0.146
H -2.837 -3.987 2.041
H -0.850 -3.798 -0.481
H -0.813 2.125 -0.365
H 2.355 4.988 -0.894
H -2.502 -4.400 -0.722
H 2.651 2.133 0.851
H -1.160 -3.407 2.045
H -1.868 -3.129 -1.772
H -0.173 -1.401 0.552
O 0.449 3.769 -0.877
O 2.555 4.249 -0.304
H 1.037 0.307 0.979
H 2.830 0.450 -2.645
C 1.410 0.525 -1.101
C 0.881 1.064 0.205
H 3.213 1.630 -1.286
H 1.158 2.629 1.636

Structure: C=C[C@@H](CC(=O)O)N/C=C/P(C)C

23
C8H14O
C -0.779 1.545 -1.325
H 2.663 -2.652 -0.620
H -1.480 -0.297 2.245
H -0.687 -1.197 0.102
C 1.613 -2.376 -0.620
H 1.227 -2.349 -1.638
C -0.585 0.328 2.265
O 2.325 -0.503 0.664
H 1.040 -3.129 -0.077
H -0.792 1.190 2.898
H -0.004 2.304 -1.437
C 0.055 -0.414 -0.085
H 0.768 0.196 -2.080
C 1.424 -1.041 0.056
H -0.838 -0.507 -2.084
C -0.168 0.143 -1.523
H -2.237 1.022 0.190
H -1.557 1.762 -2.054
H -1.423 2.552 0.519
H 0.704 1.358 0.900
H 0.221 -0.242 2.728
C -0.209 0.758 0.859
C -1.281 1.550 0.117

Structure: CC(=O)[C@@H]1CCC[C@H]1C

26
C7H12BN3O3
H -0.330 -0.881 2.622
H -0.239 3.464 1.724
B -0.286 0.076 -1.481
O -0.625 1.266 -0.934
C 1.850 -3.042 0.486
C 1.228 -1.994 -1.405
H 2.416 -3.827 0.970
C -1.182 0.820 -3.572
H -1.635 1.739 2.366
C -0.357 -0.408 1.638
N 1.926 -2.982 -0.840
H -2.167 1.060 -3.177
H 1.130 0.964 1.919
H -0.287 1.337 -0.012
N 0.148 0.970 1.663
H -0.444 1.444 3.650
O -0.557 -0.187 -2.785
N 1.145 -2.244 1.287
C -0.573 1.794 2.623
C 0.451 -1.264 0.696
H -0.581 1.727 -3.587
H -1.279 0.427 -4.580
H 1.271 -1.930 -2.485
H -1.396 -0.367 1.302
C 0.464 -1.068 -0.692
O -0.090 3.106 2.602

Structure: COB(O)c1cncnc1CNCO